Conformers (computed, isolated molecules, atoms numbered as in the SMILES, hydrogens last, ±0.1 kcal/mol):

CS[C@@]1(C(F)F)C[C@@H]2SCCC[C@H](N)[C@@H]2CN1

{"conformer": "1", "shape": "C1-S2-C3-C4 76°; S2-C3-C4-F5 66°; C12-C13-N14-H32 64°; S2 on C3 axial; C4 on C3 equatorial; S9 on C8 equatorial; C13 on C15 axial; hydrogen bond N17-H···N14 2.18 Å", "delta_e_kcal_per_mol": 0.00}
{"conformer": "2", "shape": "C1-S2-C3-C4 77°; S2-C3-C4-F5 179°; C12-C13-N14-H32 63°; S2 on C3 axial; C4 on C3 equatorial; S9 on C8 equatorial; C13 on C15 axial; hydrogen bond N17-H···N14 2.22 Å", "delta_e_kcal_per_mol": 0.38}
{"conformer": "3", "shape": "C1-S2-C3-C4 -62°; S2-C3-C4-F5 -54°; C12-C13-N14-H32 -81°", "delta_e_kcal_per_mol": 1.39}
{"conformer": "4", "shape": "C1-S2-C3-C4 -67°; S2-C3-C4-F5 64°; C12-C13-N14-H32 57°", "delta_e_kcal_per_mol": 2.34}

CS[C@@]1(C(F)F)C[C@@H]2SCCC[C@H](N)[C@H]2CN1

{"conformer": "1", "shape": "C1-S2-C3-C4 81°; S2-C3-C4-F5 -72°; C12-C13-N14-H32 164°; S2 on C3 axial; C4 on C3 equatorial; S9 on C8 equatorial; C13 on C15 equatorial", "delta_e_kcal_per_mol": 0.00}
{"conformer": "2", "shape": "C1-S2-C3-C4 -82°; S2-C3-C4-F5 60°; C12-C13-N14-H32 -69°; S2 on C3 axial; C4 on C3 equatorial; S9 on C8 equatorial; C13 on C15 equatorial", "delta_e_kcal_per_mol": 1.00}
{"conformer": "3", "shape": "C1-S2-C3-C4 80°; S2-C3-C4-F5 -65°; C12-C13-N14-H32 177°; S2 on C3 axial; C4 on C3 equatorial; S9 on C8 equatorial; C13 on C15 equatorial", "delta_e_kcal_per_mol": 1.43}
{"conformer": "4", "shape": "C1-S2-C3-C4 -82°; S2-C3-C4-F5 -180°; C12-C13-N14-H32 164°; S2 on C3 axial; C4 on C3 equatorial; S9 on C8 equatorial; C13 on C15 equatorial", "delta_e_kcal_per_mol": 1.52}
{"conformer": "5", "shape": "C1-S2-C3-C4 76°; S2-C3-C4-F5 180°; C12-C13-N14-H32 49°; S2 on C3 axial; C4 on C3 equatorial; S9 on C8 equatorial; C13 on C15 equatorial", "delta_e_kcal_per_mol": 2.05}

C[S@@](=O)/C=C/[C@@H](O)CC#N

{"conformer": "1", "shape": "C1-S2-C4-C5 -115°; C4-C5-C6-O7 138°; C5-C6-O7-H17 -54°; C5-C6-C8-C9 62°", "delta_e_kcal_per_mol": 0.00}
{"conformer": "2", "shape": "C1-S2-C4-C5 -118°; C4-C5-C6-O7 1°; C5-C6-O7-H17 -166°; C5-C6-C8-C9 65°", "delta_e_kcal_per_mol": 1.82}
{"conformer": "3", "shape": "C1-S2-C4-C5 116°; C4-C5-C6-O7 0°; C5-C6-O7-H17 63°; C5-C6-C8-C9 -64°", "delta_e_kcal_per_mol": 2.25}
{"conformer": "4", "shape": "C1-S2-C4-C5 119°; C4-C5-C6-O7 -16°; C5-C6-O7-H17 -56°; C5-C6-C8-C9 -55°", "delta_e_kcal_per_mol": 2.30}
{"conformer": "5", "shape": "C1-S2-C4-C5 120°; C4-C5-C6-O7 -9°; C5-C6-O7-H17 -63°; C5-C6-C8-C9 58°", "delta_e_kcal_per_mol": 2.53}